# Conformers (computed, isolated molecules, atoms numbered as in the SMILES, hydrogens last, ±0.4 kJ/mol)

## NC(=O)[C@@H]1C[C@@]23SCCC[C@@H]2NCO[C@]3(C(=O)O)CS1

| conformer | shape | relative energy (kJ/mol) |
| --- | --- | --- |
| 1 | H21-N1-C2-O3 4°; N1-C2-C4-C5 144°; O14-C15-C16-O17 118°; C15-C16-O18-H36 180°; C2 on C4 axial; S7 on C6 axial; C11 on C6 equatorial; O14 on C15 equatorial; C16 on C15 axial; C5 on C6 axial; C15 on C6 equatorial; N12 on C11 axial; C5 on C6 equatorial; S7 on C6 axial; C10 on C11 equatorial; C16 on C15 axial; C19 on C15 equatorial | 0.0 |
| 2 | H21-N1-C2-O3 4°; N1-C2-C4-C5 144°; O14-C15-C16-O17 141°; C15-C16-O18-H36 11°; C2 on C4 axial; S7 on C6 axial; C11 on C6 equatorial; O14 on C15 equatorial; C16 on C15 axial; C5 on C6 axial; C15 on C6 equatorial; N12 on C11 axial; C5 on C6 equatorial; S7 on C6 axial; C10 on C11 equatorial; C16 on C15 axial; C19 on C15 equatorial; hydrogen bond O18-H···O14 2.03 Å | 5.5 |
| 3 | H21-N1-C2-O3 4°; N1-C2-C4-C5 144°; O14-C15-C16-O17 -56°; C15-C16-O18-H36 179°; C2 on C4 axial; S7 on C6 axial; C11 on C6 equatorial; O14 on C15 equatorial; C16 on C15 axial; C5 on C6 axial; C15 on C6 equatorial; N12 on C11 axial; C5 on C6 equatorial; S7 on C6 axial; C10 on C11 equatorial; C16 on C15 axial; C19 on C15 equatorial | 11.4 |
| 4 | H21-N1-C2-O3 5°; N1-C2-C4-C5 144°; O14-C15-C16-O17 113°; C15-C16-O18-H36 178° | 30.4 |
| 5 | H21-N1-C2-O3 170°; N1-C2-C4-C5 -178°; O14-C15-C16-O17 143°; C15-C16-O18-H36 9°; hydrogen bond O18-H···O14 2.01 Å | 36.3 |

## NC(=O)[C@@H]1C[C@@]23SCCC[C@H]2NCO[C@]3(C(=O)O)CS1

| conformer | shape | relative energy (kJ/mol) |
| --- | --- | --- |
| 1 | H21-N1-C2-O3 171°; N1-C2-C4-C5 147°; O14-C15-C16-O17 108°; C15-C16-O18-H36 178°; hydrogen bond N12-H···O17 2.14 Å | 0.0 |
| 2 | H21-N1-C2-O3 172°; N1-C2-C4-C5 147°; O14-C15-C16-O17 106°; C15-C16-O18-H36 177°; hydrogen bond N12-H···O17 2.13 Å | 11.8 |
| 3 | H21-N1-C2-O3 9°; N1-C2-C4-C5 147°; O14-C15-C16-O17 142°; C15-C16-O18-H36 -176° | 23.7 |

## NC(=O)[C@@H]1C[C@H]2[C@H](Cl)[C@@]2(Br)[C@H]1C(N)=O

| conformer | shape | relative energy (kJ/mol) |
| --- | --- | --- |
| 1 | H15-N1-C2-O3 7°; N1-C2-C4-C5 -159°; C9-C11-C12-N13 -58°; C11-C12-N13-H23 9°; hydrogen bond N1-H···O14 2.08 Å | 0.0 |
| 2 | H15-N1-C2-O3 -178°; N1-C2-C4-C5 -59°; C9-C11-C12-N13 -152°; C11-C12-N13-H23 -171°; hydrogen bond N13-H···O3 2.16 Å | 13.6 |

## NC(=O)[C@@H]1C[C@@H]2C[C@@H](C(=O)[C@@]34CC[C@@H]3C[C@@H](/C=N\O)N4)C[C@@H]2C1

| conformer | shape | relative energy (kJ/mol) |
| --- | --- | --- |
| 1 | H24-N1-C2-O3 -179°; N1-C2-C4-C5 -121°; C7-C8-C9-O10 74°; C8-C9-C11-C12 -172°; C15-C16-C17-N18 -91° | 0.0 |
| 2 | H24-N1-C2-O3 169°; N1-C2-C4-C5 -169°; C7-C8-C9-O10 107°; C8-C9-C11-C12 141°; C15-C16-C17-N18 173°; hydrogen bond O19-H···O3 1.81 Å; hydrogen bond N20-H···O19 2.20 Å | 8.2 |
| 3 | H24-N1-C2-O3 -179°; N1-C2-C4-C5 -118°; C7-C8-C9-O10 9°; C8-C9-C11-C12 157°; C15-C16-C17-N18 -86° | 9.1 |
| 4 | H24-N1-C2-O3 -4°; N1-C2-C4-C5 -100°; C7-C8-C9-O10 14°; C8-C9-C11-C12 158°; C15-C16-C17-N18 -86° | 13.9 |
| 5 | H24-N1-C2-O3 174°; N1-C2-C4-C5 -123°; C7-C8-C9-O10 108°; C8-C9-C11-C12 132°; C15-C16-C17-N18 -87° | 14.9 |

## NC(=O)[C@@H]1C[C@@H]2C[C@H](C(=O)[C@@]34CC[C@@H]3C[C@@H](/C=N\O)N4)C[C@@H]2C1

| conformer | shape | relative energy (kJ/mol) |
| --- | --- | --- |
| 1 | H24-N1-C2-O3 -179°; N1-C2-C4-C5 85°; C7-C8-C9-O10 -20°; C8-C9-C11-C12 158°; C15-C16-C17-N18 -82°; hydrogen bond N1-H···O10 2.11 Å | 0.0 |
| 2 | H24-N1-C2-O3 177°; N1-C2-C4-C5 -126°; C7-C8-C9-O10 -43°; C8-C9-C11-C12 -174°; C15-C16-C17-N18 -84° | 1.2 |
| 3 | H24-N1-C2-O3 -180°; N1-C2-C4-C5 -125°; C7-C8-C9-O10 -107°; C8-C9-C11-C12 167°; C15-C16-C17-N18 -86° | 2.1 |
| 4 | H24-N1-C2-O3 -2°; N1-C2-C4-C5 56°; C7-C8-C9-O10 99°; C8-C9-C11-C12 -179°; C15-C16-C17-N18 82°; hydrogen bond N1-H···O19 2.09 Å; hydrogen bond O19-H···N20 1.77 Å | 3.7 |
| 5 | H24-N1-C2-O3 -2°; N1-C2-C4-C5 -119°; C7-C8-C9-O10 -8°; C8-C9-C11-C12 103°; C15-C16-C17-N18 -88° | 6.2 |

## NC(=O)[C@@H]1C[C@@H]2C[C@H](C(=O)O)N[C@@H]2C1

| conformer | shape | relative energy (kJ/mol) |
| --- | --- | --- |
| 1 | H15-N1-C2-O3 9°; N1-C2-C4-C5 63°; C7-C8-C9-O10 -108°; C8-C9-O11-H24 -178°; hydrogen bond N1-H···N12 2.23 Å | 0.0 |
| 2 | H15-N1-C2-O3 4°; N1-C2-C4-C5 59°; C7-C8-C9-O10 51°; C8-C9-O11-H24 -1°; hydrogen bond O11-H···N12 1.86 Å | 0.2 |
| 3 | H15-N1-C2-O3 177°; N1-C2-C4-C5 68°; C7-C8-C9-O10 27°; C8-C9-O11-H24 -177°; hydrogen bond N1-H···N12 2.10 Å | 4.4 |
| 4 | H15-N1-C2-O3 179°; N1-C2-C4-C5 -133°; C7-C8-C9-O10 79°; C8-C9-O11-H24 -5°; hydrogen bond O11-H···N12 1.94 Å | 5.5 |
| 5 | H15-N1-C2-O3 -179°; N1-C2-C4-C5 -126°; C7-C8-C9-O10 81°; C8-C9-O11-H24 -5°; hydrogen bond O11-H···N12 1.95 Å | 5.6 |